Enthalpies of isomers, calculated (gas phase, 298.15 K, ±0.3 kcal/mol):

C15H23NO5S2

isomer	relative enthalpy (kcal/mol)
CC[C@]1([C@@H](O)S(C)(=O)=O)CC[C@H](NS(=O)(=O)c2ccccc2)C1	1.5
CC[C@]1([C@H](O)S(C)(=O)=O)CC[C@H](NS(=O)(=O)c2ccccc2)C1	0.7
CC[C@]1([C@H](O)S(C)(=O)=O)CC[C@@H](NS(=O)(=O)c2ccccc2)C1	0.1
CC[C@]1([C@@H](O)S(C)(=O)=O)CC[C@@H](NS(=O)(=O)c2ccccc2)C1	0.0

C17H31N3O2

isomer	relative enthalpy (kcal/mol)
OC[C@H]1CCO[C@H](/N=N/[C@@H]2CC[C@@H]3NCCCCC[C@H]3C2)C1	0.8
OC[C@H]1CCO[C@H](/N=N/[C@H]2CC[C@@H]3NCCCCC[C@@H]3C2)C1	0.0